## Calculated bonds broken and formed (gas phase, 298.15 K, bond dissociation enthalpies in kcal/mol, ±0.6 kcal/mol)

COC(=O)c1cccnc1SC + F (hydrogen fluoride) → COC(=O)c1cccnc1F + CS (methanethiol)
Broken: C-S in COC(=O)c1cccnc1SC 83.3, F-H in F (hydrogen fluoride) 136.3
Formed: C-F in COC(=O)c1cccnc1F 123.7, S-H in CS (methanethiol) 86.1
ΔH = 219.6 - 209.8 = 9.8 kcal/mol

COC(=O)c1ncccc1C(C)(C)C + S (hydrogen sulfide) → CS (methanethiol) + CC(C)(C)c1cccnc1C(=O)O
Broken: C-O in COC(=O)c1ncccc1C(C)(C)C 87.4, S-H in S (hydrogen sulfide) 90.9
Formed: C-S in CS (methanethiol) 74.4, O-H in CC(C)(C)c1cccnc1C(=O)O 111.6
ΔH = 178.3 - 186.0 = -7.7 kcal/mol

COC(=O)c1ncccc1C(N)=O + C (methane) → COC(=O)c1ncccc1C(C)=O + N (ammonia)
Broken: C-N in COC(=O)c1ncccc1C(N)=O 99.0, C-H in C (methane) 104.7
Formed: C-C in COC(=O)c1ncccc1C(C)=O 83.4, N-H in N (ammonia) 107.2
ΔH = 203.7 - 190.6 = 13.1 kcal/mol